Geometry, calculated (gas phase, Å, at the energy minimum)

18
C8H7NO2
H -0.788 -0.359 -1.571
N -1.004 -1.447 2.759
H 1.111 0.331 3.056
C 0.658 0.644 -0.341
C 1.196 0.836 0.984
H 1.442 1.923 -3.208
C 0.827 1.263 -2.607
C -0.379 -0.208 -0.585
C -0.382 -0.716 1.852
C -1.909 -1.818 0.747
O 1.293 1.392 -1.278
H -2.622 -2.307 0.108
C 0.706 0.184 2.067
H 0.936 0.236 -2.960
H 2.018 1.532 1.075
H -0.220 1.563 -2.684
O -1.969 -2.141 2.047
C -0.913 -0.907 0.541

Structure: COc1ccc2nocc2c1